## Calculated conformers (isolated molecules, atoms numbered as in the SMILES, hydrogens last, from a machine-learned potential, ±0.1 kcal/mol)

### CSc1c(Cl)nnc(CCO)c1SC

conformer: shape | energy above the lowest (kcal/mol)
1: C1-S2-C3-C4 66°; N7-C8-C9-C10 -5°; C8-C9-C10-O11 65°; C9-C10-O11-H22 -70°; C8-C12-S13-C14 120°; hydrogen bond O11-H···N7 2.14 Å | 0.00
2: C1-S2-C3-C4 57°; N7-C8-C9-C10 3°; C8-C9-C10-O11 -64°; C9-C10-O11-H22 70°; C8-C12-S13-C14 -108°; hydrogen bond O11-H···N7 2.14 Å | 0.48
3: C1-S2-C3-C4 67°; N7-C8-C9-C10 87°; C8-C9-C10-O11 61°; C9-C10-O11-H22 48°; C8-C12-S13-C14 117° | 1.41
4: C1-S2-C3-C4 66°; N7-C8-C9-C10 -60°; C8-C9-C10-O11 71°; C9-C10-O11-H22 -41°; C8-C12-S13-C14 118°; hydrogen bond O11-H···N7 2.05 Å | 1.50
5: C1-S2-C3-C4 116°; N7-C8-C9-C10 61°; C8-C9-C10-O11 -70°; C9-C10-O11-H22 40°; C8-C12-S13-C14 107°; hydrogen bond O11-H···N7 2.04 Å | 1.85

### C=C[C@@H](C#N)N/C=C\[S@@](C)=O

1: C1-C2-C3-C4 -2°; C2-C3-N6-C7 -65°; C3-N6-C7-C8 -158°; C7-C8-S9-C10 -96°; hydrogen bond N6-H···O11 1.88 Å | 0.00
2: C1-C2-C3-C4 -1°; C2-C3-N6-C7 164°; C3-N6-C7-C8 146°; C7-C8-S9-C10 -90°; hydrogen bond N6-H···O11 1.91 Å | 0.61
3: C1-C2-C3-C4 121°; C2-C3-N6-C7 -173°; C3-N6-C7-C8 -155°; C7-C8-S9-C10 -91°; hydrogen bond N6-H···O11 1.88 Å | 0.87
4: C1-C2-C3-C4 -119°; C2-C3-N6-C7 -174°; C3-N6-C7-C8 -156°; C7-C8-S9-C10 -93°; hydrogen bond N6-H···O11 1.86 Å | 1.36
5: C1-C2-C3-C4 120°; C2-C3-N6-C7 73°; C3-N6-C7-C8 -156°; C7-C8-S9-C10 -91°; hydrogen bond N6-H···O11 1.89 Å | 1.44

### C=C[C@@H](C#N)N/C=C\[S@](C)=O

1: C1-C2-C3-C4 -3°; C2-C3-N6-C7 167°; C3-N6-C7-C8 157°; C7-C8-S9-C10 96°; hydrogen bond N6-H···O11 1.89 Å | 0.00
2: C1-C2-C3-C4 -134°; C2-C3-N6-C7 167°; C3-N6-C7-C8 158°; C7-C8-S9-C10 97°; hydrogen bond N6-H···O11 1.87 Å | 0.88
3: C1-C2-C3-C4 115°; C2-C3-N6-C7 174°; C3-N6-C7-C8 157°; C7-C8-S9-C10 96°; hydrogen bond N6-H···O11 1.88 Å | 1.47
4: C1-C2-C3-C4 119°; C2-C3-N6-C7 60°; C3-N6-C7-C8 159°; C7-C8-S9-C10 90°; hydrogen bond N6-H···O11 1.88 Å | 1.60
5: C1-C2-C3-C4 -124°; C2-C3-N6-C7 88°; C3-N6-C7-C8 -156°; C7-C8-S9-C10 139°; hydrogen bond N6-H···O11 1.99 Å | 1.68